Vibrations of CC[C@H](C#N)CO, C5H9NO (computed, gas phase, harmonic)

Frequencies (harmonic, cm-1): 90, 105, 161, 178, 218, 268, 359, 382, 418, 541, 603, 760, 831, 933, 997, 1030, 1090, 1101, 1142, 1159, 1216, 1275, 1304, 1379, 1381, 1396, 1423, 1429, 1497, 1510, 1514, 1517, 2287, 3026, 3042, 3044, 3061, 3087, 3114, 3120, 3128, 3820
Zero-point energy: 358 kJ/mol
Entropy at 298.15 K (vibrations below 60 cm^-1 counted as 60): 369.8 J/(mol K)
Rotational constants (GHz): 3.635, 1.916, 1.346